Tautomeric equilibria (computed, isolated molecules, 298.15 K, ±0.02 eV)

tautomer A: tautomer B; ΔH (A to B) (eV); ΔG (A to B) (eV); B at equilibrium (%)
CC(=O)c1cccc(CN)c1: C=C(O)c1cccc(CN)c1; 0.549; 0.563; <1
CC(=O)Nc1ccc2ccc(S)nc2c1: C=C(O)Nc1ccc2ccc(S)nc2c1; 1.031; 1.063; <1
CC(=O)Nc1ccc2ccc(S)nc2c1: C=C(O)Nc1ccc2ccc(=S)[nH]c2c1; 0.919; 0.959; <1
CC(=O)Nc1ccc2ccc(S)nc2c1: CC(O)=Nc1ccc2ccc(S)nc2c1; 0.442; 0.467; <1
CC(=O)Nc1ccc2ccc(S)nc2c1: CC(=O)Nc1ccc2c(c1)=NC(=S)CC=2; 1.634; 1.615; <1
CN(C)CC(=O)OCC(F)(F)F: CN(C)C=C(O)OCC(F)(F)F; 0.941; 0.954; <1
CC1SC(C(=O)Nc2ccncn2)CC1Cl: CC1SC(=C(O)Nc2ccncn2)CC1Cl; 0.778; 0.762; <1
CC1SC(C(=O)Nc2ccncn2)CC1Cl: CC1SC(C(=O)N=c2ccnc[nH]2)CC1Cl; 0.406; 0.420; <1
CC1SC(C(=O)Nc2ccncn2)CC1Cl: CC1SC(=C(O)N=c2ccnc[nH]2)CC1Cl; 1.227; 1.215; <1
CC1SC(C(=O)Nc2ccncn2)CC1Cl: CC1SC(C(=O)N=c2cc[nH]cn2)CC1Cl; 0.898; 0.883; <1
COCC(O)CC(=O)CCC(=O)O: COCC(O)CC(O)=CC=C(O)O; 1.346; 1.311; <1
COCC(O)CC(=O)CCC(=O)O: COCC(O)C=C(O)CCC(=O)O; 0.446; 0.432; <1
COCC(O)CC(=O)CCC(=O)O: COCC(O)CC(O)=CCC(=O)O; 0.429; 0.401; <1
COCC(O)CC(=O)CCC(=O)O: COCC(O)C=C(O)CC=C(O)O; 1.500; 1.513; <1
C#CCCC(O)=CC: C#CCC=C(O)CC; 0.014; 0.028; 25
C#CCCC(O)=CC: C#CCCC(=O)CC; -0.470; -0.506; >99
O=C1CCC(c2ccco2)N1: OC1=NC(c2ccco2)CC1; 0.510; 0.508; <1
O=C1CCC(c2ccco2)N1: OC1=CCC(c2ccco2)N1; 1.174; 1.169; <1
COC(=O)C1CCN(S)CC1: COC(O)=C1CCN(S)CC1; 1.194; 1.175; <1